Computed enthalpies of isomers of C9H15F2NO (isolated molecules, 298.15 K, from a machine-learned potential, ±1 kJ/mol):

isomer: ΔH relative to the lowest isomer listed (kJ/mol)
C=C[C@H](OC/C=C/N(C)C)C(F)F: 0
C=C[C@H](OC/C=C\N(C)C)C(F)F: 19